Vibrations, calculated (isolated molecules, harmonic)

CC(=O)Nc1nnncc1Cl, C5H5ClN4O

Frequencies (harmonic, cm-1): 37, 75, 138, 139, 208, 238, 273, 338, 408, 419, 456, 559, 566, 605, 678, 685, 763, 790, 832, 954, 965, 1027, 1039, 1066, 1069, 1152, 1262, 1301, 1319, 1418, 1429, 1458, 1478, 1482, 1581, 1607, 1782, 3072, 3150, 3181, 3209, 3577
Zero-point energy: 68.3 kcal/mol
Entropy at 298.15 K (vibrations below 60 cm^-1 counted as 60): 414.6 J/(mol K)
Rotational constants (GHz): 1.380, 0.777, 0.499

CC(=O)Nc1nnnn1/C=N/O, C4H6N6O2

Frequencies (harmonic, cm-1): 48, 81, 108, 109, 150, 184, 209, 303, 311, 362, 387, 399, 431, 500, 563, 566, 682, 709, 741, 787, 875, 943, 944, 988, 1032, 1040, 1065, 1118, 1156, 1239, 1288, 1309, 1363, 1418, 1420, 1460, 1478, 1483, 1562, 1630, 1715, 1787, 3069, 3143, 3184, 3200, 3536, 3838
Zero-point energy: 79.9 kcal/mol
Entropy at 298.15 K (vibrations below 60 cm^-1 counted as 60): 438.4 J/(mol K)
Rotational constants (GHz): 1.194, 0.770, 0.469

CC(=O)Nc1nnnn1/C=N\O, C4H6N6O2

Frequencies (harmonic, cm-1): 46, 66, 91, 122, 166, 180, 224, 269, 324, 384, 429, 460, 536, 566, 584, 605, 684, 705, 732, 809, 867, 883, 929, 960, 1004, 1037, 1065, 1107, 1131, 1239, 1311, 1333, 1365, 1399, 1420, 1423, 1462, 1484, 1545, 1625, 1722, 1783, 3070, 3146, 3182, 3243, 3549, 3830
Zero-point energy: 80.2 kcal/mol
Entropy at 298.15 K (vibrations below 60 cm^-1 counted as 60): 434.8 J/(mol K)
Rotational constants (GHz): 1.300, 0.835, 0.530

CC(=O)Nc1nnnn1C=O, C4H5N5O2

Frequencies (harmonic, cm-1): 54, 83, 131, 142, 184, 228, 256, 327, 354, 406, 534, 550, 566, 684, 711, 744, 776, 847, 927, 979, 1030, 1034, 1065, 1108, 1144, 1247, 1296, 1368, 1403, 1410, 1421, 1461, 1484, 1552, 1625, 1788, 1798, 3069, 3088, 3143, 3184, 3550
Zero-point energy: 69.7 kcal/mol
Entropy at 298.15 K (vibrations below 60 cm^-1 counted as 60): 410.3 J/(mol K)
Rotational constants (GHz): 1.803, 0.920, 0.611